Calculated reaction energies (gas phase, 298.15 K, machine-learned potential, ±3 kJ/mol)

reaction: heat of reaction (kJ/mol), Gibbs energy of reaction (kJ/mol)
N#CCC1CC1CC(O)OC(F)(F)F = N#CCC1CC1C=COC(F)(F)F + O: 71.9, 23.0
C=COC(F)(F)F + CC1CC1CC#N = N#CCC1CC1C=COC(F)(F)F + C: -17.7, -6.0
C=CC(O)C(B(O)O)C(=O)C(F)F = C=CC=C(B(O)O)C(=O)C(F)F + O: 5.2, -36.5
C=CC=C(B(O)O)C(=O)C(F)(F)Cl + Cl = C=CC=C(B(O)O)C(=O)C(F)F + ClCl: 110.9, 106.9
CC(=O)OC(Cl)OC(C)=S + Cl = CC(=O)OCOC(C)=S + ClCl: 116.4, 112.7
CC(=S)OCOC(=O)CCl + Cl = CC(=O)OCOC(C)=S + ClCl: 93.7, 89.6